## Calculated tautomers (isolated molecules, 298.15 K, ±0.5 to 0.9 kcal/mol)

tautomer A: tautomer B | ΔH (A to B) (kcal/mol) | ΔG (A to B) (kcal/mol) | B at equilibrium (%)
CCCNS(=O)(=O)CNC(C)=O: C=C(O)NCS(=O)(=O)NCCC | 26.8 | 27.3 | <1
CCCNS(=O)(=O)CNC(C)=O: CCCNS(=O)(=O)CN=C(C)O | 15.2 | 16.0 | <1
O=C(CBr)c1ccccc1: OC(=CBr)c1ccccc1 | 7.5 | 7.6 | <1
CC(=O)OCOc1cccc(C=O)c1: C=C(O)OCOc1cccc(C=O)c1 | 26.1 | 26.7 | <1
CC(=O)Nc1ccccc1C(=O)Cc1ccc(C(C)C)cn1: CC(=O)N=C1CC=CC=C1C(=O)C=C1C=CC(C(C)C)=CN1 | 39.1 | 38.4 | <1
CC(=O)Nc1ccccc1C(=O)Cc1ccc(C(C)C)cn1: CC(=O)N=C1C=CCC=C1C(=O)Cc1ccc(C(C)C)cn1 | 36.2 | 35.6 | <1